# Computed bond strengths (gas phase, 298.15 K, machine-learned potential, ±0.02 eV)

## CCc1cc(C=CC2CO2)cc(OC(=O)c2cc[nH]n2)c1

| bond | radicals formed | bond dissociation enthalpy (eV) |
| --- | --- | --- |
| C-O | CCc1cc([O])cc(C=CC2CO2)c1 + O=[C]c1cc[nH]n1 | 3.290 |
| C-C | [CH3] + [CH2]c1cc(C=CC2CO2)cc(OC(=O)c2cc[nH]n2)c1 | 3.366 |
| C-H | C[CH]c1cc(C=CC2CO2)cc(OC(=O)c2cc[nH]n2)c1 + [H] | 3.797 |
| C-H | CCc1cc(C=C[C]2CO2)cc(OC(=O)c2cc[nH]n2)c1 + [H] | 3.829 |
| C-O | CCc1c[c]cc(C=CC2CO2)c1 + [O]C(=O)c1cc[nH]n1 | 4.371 |
| C-H | [CH2]Cc1cc(C=CC2CO2)cc(OC(=O)c2cc[nH]n2)c1 + [H] | 4.417 |
| C-C | [CH2]C + O=C(Oc1c[c]cc(C=CC2CO2)c1)c1cc[nH]n1 | 4.452 |
| C-H | CCc1cc(C=CC2[CH]O2)cc(OC(=O)c2cc[nH]n2)c1 + [H] | 4.501 |
| C-H | CCc1cc([C]=CC2CO2)cc(OC(=O)c2cc[nH]n2)c1 + [H] | 4.527 |
| C-C | [CH]=Cc1cc(CC)cc(OC(=O)c2cc[nH]n2)c1 + [CH]1CO1 | 4.706 |
| C-H | CCc1cc(C=[C]C2CO2)cc(OC(=O)c2cc[nH]n2)c1 + [H] | 4.745 |
| N-H | CCc1cc(C=CC2CO2)cc(OC(=O)C2=N[N]C=C2)c1 + [H] | 4.813 |
| C-C | CCc1cc(C=CC2CO2)cc(O[C]=O)c1 + [c]1cc[nH]n1 | 4.816 |
| C-H | CCc1cc(C=CC2CO2)[c]c(OC(=O)c2cc[nH]n2)c1 + [H] | 4.875 |
| C-H | CCc1[c]c(C=CC2CO2)cc(OC(=O)c2cc[nH]n2)c1 + [H] | 4.925 |
| C-H | CCc1[c]c(OC(=O)c2cc[nH]n2)cc(C=CC2CO2)c1 + [H] | 4.990 |
| C-C | CCc1c[c]cc(OC(=O)c2cc[nH]n2)c1 + [CH]=CC1CO1 | 5.103 |
| C-H | CCc1cc(C=CC2CO2)cc(OC(=O)c2c[c][nH]n2)c1 + [H] | 5.202 |
| C-H | CCc1cc(C=CC2CO2)cc(OC(=O)c2[c]c[nH]n2)c1 + [H] | 5.295 |

## CCc1cc(Cl)c(C=NO)c(C#N)n1

| bond | radicals formed | bond dissociation enthalpy (eV) |
| --- | --- | --- |
| N-O | CCc1cc(Cl)c(C=[N])c(C#N)n1 + [OH] | 2.707 |
| C-C | [CH3] + [CH2]c1cc(Cl)c(C=NO)c(C#N)n1 | 3.430 |
| O-H | CCc1cc(Cl)c(C=N[O])c(C#N)n1 + [H] | 3.659 |
| C-H | C[CH]c1cc(Cl)c(C=NO)c(C#N)n1 + [H] | 3.830 |
| C-Cl | CCc1c[c]c(C=NO)c(C#N)n1 + [Cl] | 4.056 |
| C-C | [CH2]C + N#Cc1n[c]cc(Cl)c1C=NO | 4.394 |
| C-H | CCc1cc(Cl)c([C]=NO)c(C#N)n1 + [H] | 4.424 |
| C-H | [CH2]Cc1cc(Cl)c(C=NO)c(C#N)n1 + [H] | 4.432 |
| C-C | CCc1cc(Cl)[c]c(C#N)n1 + [CH]=NO | 4.853 |
| C-H | CCc1[c]c(Cl)c(C=NO)c(C#N)n1 + [H] | 4.981 |
| C-C | CCc1cc(Cl)c(C=NO)[c]n1 + [C]#N | 5.339 |

## CCc1cc(NC)c[nH]1

| bond | radicals formed | bond dissociation enthalpy (eV) |
| --- | --- | --- |
| C-N | CCc1cc([NH])c[nH]1 + [CH3] | 2.881 |
| C-C | [CH3] + [CH2]c1cc(NC)c[nH]1 | 3.202 |
| N-H | CCC1=CC(NC)=C[N]1 + [H] | 3.508 |
| N-H | CCc1cc([N]C)c[nH]1 + [H] | 3.580 |
| C-H | C[CH]c1cc(NC)c[nH]1 + [H] | 3.661 |
| C-H | [CH2]Nc1c[nH]c(CC)c1 + [H] | 3.973 |
| C-H | [CH2]Cc1cc(NC)c[nH]1 + [H] | 4.381 |
| C-N | CCc1c[c]c[nH]1 + C[NH] | 4.454 |
| C-C | [CH2]C + CNc1c[c][nH]c1 | 4.738 |
| C-H | CCc1cc(NC)[c][nH]1 + [H] | 4.792 |
| C-H | CCc1[c]c(NC)c[nH]1 + [H] | 5.185 |

## CCc1cc(O)ncn1

| bond | radicals formed | bond dissociation enthalpy (eV) |
| --- | --- | --- |
| C-C | [CH3] + [CH2]c1cc(O)ncn1 | 3.492 |
| C-H | C[CH]c1cc(O)ncn1 + [H] | 4.046 |
| C-C | [CH2]C + Oc1c[c]ncn1 | 4.363 |
| C-H | [CH2]Cc1cc(O)ncn1 + [H] | 4.450 |
| O-H | CCc1cc([O])ncn1 + [H] | 4.499 |
| C-H | CCc1cc(O)n[c]n1 + [H] | 4.711 |
| C-H | CCc1[c]c(O)ncn1 + [H] | 5.010 |
| C-O | CCc1c[c]ncn1 + [OH] | 5.037 |